**Reaction enthalpies from bond strengths (calculated, isolated molecules, 298.15 K, bond dissociation enthalpies in kcal/mol, from a machine-learned potential, ±0.5 kcal/mol)**

CC(C)(C)CSCBr + C → CCBr + CC(C)(C)CS: ΔH 0.0 kcal/mol
  broken: C-S in CC(C)(C)CSCBr 72.1, C-H in C 104.7
  formed: C-C in CCBr 90.3, S-H in CC(C)(C)CS 86.5